# Bond strengths of CNC1CCCCC1F, calculated (gas phase, 298.15 K, machine-learned potential, ±2 kJ/mol)

bond	radicals formed	bond dissociation enthalpy (kJ/mol)
C-N	methyl radical ([CH3]) + [NH]C1CCCCC1F	343.3
C-N	C[NH] + FC1[CH]CCCC1	353.0
C-F	CNC1[CH]CCCC1 + fluorine atom ([F])	487.2
C-H	[CH2]NC1CCCCC1F + hydrogen atom ([H])	387.3
N-H	C[N]C1CCCCC1F + hydrogen atom ([H])	400.1
C-H	CN[C]1CCCCC1F + hydrogen atom ([H])	382.4
C-H	CNC1[CH]CCCC1F + hydrogen atom ([H])	416.5
C-H	CNC1C[CH]CCC1F + hydrogen atom ([H])	415.2
C-H	CNC1CC[CH]CC1F + hydrogen atom ([H])	415.1
C-H	CNC1CCC[CH]C1F + hydrogen atom ([H])	419.3
C-H	CNC1CCCC[C]1F + hydrogen atom ([H])	418.6